**Geometry of CP(C)[C@@]12C[C@@H]([Si](C)(C)C)[C@@](C)(CCc3cc(O)ccn3)[C@@H]1CN2, C19H33N2OPSi, calculated (isolated molecules, Å, at the energy minimum)**

Rotational constants (GHz): 0.225, 0.151, 0.114

57
CP(C)[C@@]12C[C@@H]([Si](C)(C)C)[C@@](C)(CCc3cc(O)ccn3)[C@@H]1CN2 C19H33N2OPSi
C -2.0739 0.2848 -2.5867
C 4.9895 2.1890 1.7245
H 4.1149 3.7336 2.9158
H 0.0306 -2.1939 2.6499
H 0.9550 0.1302 0.3019
H 0.2349 1.1854 1.5025
C -0.8119 -1.1723 -1.6825
H -2.5946 0.7435 4.2220
N 2.7555 3.0713 1.5243
H -0.4364 -1.4048 4.1513
H -1.8380 2.4862 0.9281
H -1.6162 -2.5204 -0.1915
C -0.2774 -1.2411 3.0833
H -2.9030 1.9057 -0.3483
H -3.3147 -2.1251 3.6383
H -2.7451 -0.4153 0.0631
C 4.7483 1.3087 0.6747
H 5.9467 2.1981 2.2231
Si -1.8629 -0.6168 2.3051
H 1.2883 -1.8288 -4.7937
H -1.6091 1.7228 3.1412
H 1.2664 2.1694 -1.1898
C -3.1843 -1.9151 2.5753
N -2.1152 -1.1868 -2.4074
H 0.0501 -4.1411 -1.6905
H 0.7994 -4.2026 -3.2851
C -0.8359 0.3855 -1.6724
H -1.8679 0.6065 -3.6096
C 1.1718 2.2246 -0.1039
C -1.8618 2.0959 -0.0889
H 0.0093 0.8853 -2.1437
H 0.6873 3.1660 0.1478
H -2.9225 -2.8528 2.0823
C -2.3857 0.9576 3.1718
H 0.6834 -0.2695 -4.2445
H -2.1038 -1.7056 -3.2760
C -1.0113 -1.6138 -0.2310
C 0.5178 -1.3452 -4.1937
P 0.6815 -1.9233 -2.4567
C 0.0938 -3.6530 -2.6631
H 5.4351 -0.0907 -0.4115
H -1.4889 2.8773 -0.7527
H -2.9813 0.7783 -2.2393
H -4.1470 -1.5894 2.1782
C 2.5411 2.2257 0.5128
C -1.7105 -0.4098 0.4335
H 0.5512 -0.5412 2.9756
H -0.4542 -1.5763 -4.6332
H 3.2817 0.6512 -0.7595
O 5.7464 0.4703 0.3033
C -1.0245 0.8264 -0.2087
C 0.3597 1.0395 0.4262
H -3.2909 1.3787 2.7320
C 3.9635 3.0370 2.1014
H -0.8930 -3.7023 -3.1266
C 3.5078 1.3276 0.0572
H -0.0493 -1.8253 0.2438